## Reaction enthalpies from bond strengths, computed (gas phase, 298.15 K, bond dissociation enthalpies in kcal/mol, ±0.5 kcal/mol)

C=CCOC(=O)C(N)CN + BrBr -> NCC(N)C(=O)OCBr + C=CBr: ΔH -1.8 kcal/mol
  broken: C-C in C=CCOC(=O)C(N)CN 99.7, Br-Br in BrBr 46.0
  formed: C-Br in NCC(N)C(=O)OCBr 67.7, C-Br in C=CBr 79.8